**Geometry and vibrations, calculated (isolated molecules, Å, at the energy minimum)**

CS(=O)(=O)CC(=O)C(=O)CCCO, C7H12O5S:

25
CS(=O)(=O)CC(=O)C(=O)CCCO
C 0.15 2.42 2.45
S -1.12 1.77 1.42
O -2.39 2.10 1.97
O -0.82 2.14 0.06
C -0.95 -0.01 1.54
C 0.30 -0.54 0.88
O 1.39 -0.03 1.02
C 0.14 -1.83 0.08
O -0.67 -2.64 0.48
C 1.09 -2.07 -1.06
C 1.18 -0.90 -2.04
C -0.19 -0.52 -2.58
O -1.06 -0.15 -1.52
H 0.06 3.50 2.35
H -0.05 2.12 3.47
H 1.11 2.07 2.10
H -0.97 -0.27 2.60
H -1.85 -0.41 1.07
H 2.08 -2.24 -0.62
H 0.77 -2.98 -1.55
H 1.83 -1.19 -2.87
H 1.63 -0.04 -1.56
H -0.65 -1.38 -3.08
H -0.10 0.28 -3.31
H -0.92 0.77 -1.29

Frequencies (harmonic, cm-1): 52, 60, 94, 102, 122, 138, 189, 195, 204, 210, 264, 306, 313, 341, 358, 396, 463, 486, 505, 555, 578, 597, 655, 707, 766, 834, 855, 887, 909, 937, 967, 987, 997, 1046, 1090, 1106, 1140, 1170, 1180, 1234, 1255, 1286, 1337, 1354, 1362, 1370, 1390, 1412, 1418, 1428, 1457, 1460, 1471, 1493, 1516, 1760, 1765, 3042, 3048, 3054, 3064, 3080, 3089, 3102, 3115, 3147, 3170, 3189, 3712
Zero-point energy: 5.352 eV
Entropy at 298.15 K (vibrations below 60 cm^-1 counted as 60): 492.1 J/(mol K)
Rotational constants (GHz): 1.226, 0.487, 0.450

O=Cc1cc(CO)on1, C5H5NO3:

14
O=Cc1cc(CO)on1
O 0.07 1.63 3.23
C 0.84 1.65 2.30
C 0.57 0.94 1.03
C -0.54 0.13 0.68
C -0.25 -0.26 -0.58
C -0.93 -1.12 -1.59
O -0.21 -2.32 -1.84
O 0.93 0.27 -0.97
N 1.45 1.02 0.07
H 1.79 2.21 2.33
H -1.39 -0.11 1.28
H -1.90 -1.41 -1.21
H -1.08 -0.55 -2.51
H 0.64 -2.09 -2.22

Frequencies (harmonic, cm-1): 50, 113, 141, 165, 247, 305, 352, 430, 500, 640, 660, 751, 781, 838, 943, 990, 1011, 1013, 1024, 1072, 1149, 1192, 1310, 1380, 1388, 1417, 1482, 1503, 1509, 1648, 1762, 2998, 3041, 3136, 3291, 3836
Zero-point energy: 2.732 eV
Entropy at 298.15 K (vibrations below 60 cm^-1 counted as 60): 377.8 J/(mol K)
Rotational constants (GHz): 4.983, 0.890, 0.793

C#CNC(=S)NC1CCC1, C7H10N2S:

20
C#CNC(=S)NC1CCC1
C -1.93 -3.36 -0.38
C -2.17 -2.27 -0.84
N -2.37 -1.03 -1.31
C -1.48 0.02 -1.17
S -1.84 1.51 -1.80
N -0.37 -0.28 -0.49
C 0.67 0.68 -0.21
C 1.93 0.13 0.47
C 2.00 1.46 1.26
C 0.50 1.66 0.97
H -1.74 -4.33 0.00
H -3.22 -0.81 -1.81
H -0.28 -1.21 -0.11
H 0.90 1.22 -1.12
H 2.77 -0.16 -0.16
H 1.68 -0.70 1.14
H 2.32 1.41 2.30
H 2.61 2.19 0.74
H -0.12 1.21 1.75
H 0.13 2.66 0.74

Frequencies (harmonic, cm-1): 39, 67, 92, 106, 149, 204, 294, 353, 401, 422, 436, 466, 495, 516, 572, 639, 661, 697, 765, 800, 877, 923, 933, 957, 1004, 1055, 1084, 1136, 1195, 1215, 1222, 1255, 1259, 1260, 1280, 1295, 1357, 1407, 1482, 1493, 1516, 1519, 1568, 2199, 3051, 3070, 3080, 3090, 3126, 3139, 3151, 3468, 3572, 3631
Zero-point energy: 4.404 eV
Entropy at 298.15 K (vibrations below 60 cm^-1 counted as 60): 429.0 J/(mol K)
Rotational constants (GHz): 1.558, 0.777, 0.549

NC(=O)[C@@H]1[C@H]2C=CC=C[C@H]21, C8H9NO:

19
NC(=O)[C@@H]1[C@H]2C=CC=C[C@H]21
N -2.21 1.89 1.30
C -0.88 1.64 1.21
O -0.04 2.32 1.78
C -0.51 0.49 0.34
C 0.70 -0.30 0.77
C 0.74 -1.74 0.49
C 0.68 -2.22 -0.77
C 0.75 -1.33 -1.91
C 0.87 0.00 -1.76
C 0.77 0.64 -0.44
H -2.51 2.60 1.94
H -2.89 1.26 0.92
H -1.31 -0.07 -0.14
H 1.15 0.06 1.68
H 0.84 -2.42 1.33
H 0.68 -3.28 -0.94
H 0.80 -1.76 -2.90
H 1.07 0.64 -2.61
H 1.27 1.58 -0.29

Frequencies (harmonic, cm-1): 62, 129, 141, 156, 250, 274, 366, 436, 530, 555, 588, 619, 642, 691, 746, 783, 787, 892, 920, 953, 964, 976, 984, 1011, 1024, 1056, 1074, 1107, 1131, 1183, 1202, 1225, 1258, 1356, 1375, 1433, 1453, 1476, 1605, 1626, 1680, 1754, 3168, 3174, 3179, 3183, 3189, 3196, 3205, 3613, 3754
Zero-point energy: 4.224 eV
Entropy at 298.15 K (vibrations below 60 cm^-1 counted as 60): 388.1 J/(mol K)
Rotational constants (GHz): 3.154, 0.864, 0.825